Enthalpies of homolysis (calculated, gas phase, 298.15 K, from a machine-learned potential, ±0.5 kcal/mol):

C1=CC(C2CCC2)C1

| bond | radicals formed | enthalpy of homolysis (kcal/mol) |
| --- | --- | --- |
| C-C | [CH]1C=CC1 + [CH]1CCC1 | 81.7 |
| C-H | [C]1=CC(C2CCC2)C1 + [H] (hydrogen atom) | 111.0 |
| C-H | [C]1=CCC1C1CCC1 + [H] (hydrogen atom) | 111.1 |
| C-H | C1=C[C](C2CCC2)C1 + [H] (hydrogen atom) | 88.8 |
| C-H | C1=CC([C]2CCC2)C1 + [H] (hydrogen atom) | 97.7 |
| C-H | [CH]1CCC1C1C=CC1 + [H] (hydrogen atom) | 100.1 |
| C-H | [CH]1CC(C2C=CC2)C1 + [H] (hydrogen atom) | 99.7 |
| C-H | [CH]1C=CC1C1CCC1 + [H] (hydrogen atom) | 90.9 |

COc1ccc(CNC(=O)CCCO)cc1

| bond | radicals formed | enthalpy of homolysis (kcal/mol) |
| --- | --- | --- |
| C-O | [CH3] (methyl radical) + [O]c1ccc(CNC(=O)CCCO)cc1 | 65.1 |
| C-O | C[O] (methoxy radical) + O=C(CCCO)NCc1cc[c]cc1 | 102.1 |
| C-C | COc1cc[c]cc1 + [CH2]NC(=O)CCCO | 98.0 |
| C-N | [CH2]c1ccc(OC)cc1 + [NH]C(=O)CCCO | 85.9 |
| C-N | COc1ccc(C[NH])cc1 + O=[C]CCCO | 99.7 |
| C-C | COc1ccc(CN[C]=O)cc1 + [CH2]CCO | 90.9 |
| C-C | [CH2]C(=O)NCc1ccc(OC)cc1 + [CH2]CO | 89.3 |
| C-C | [CH2]CC(=O)NCc1ccc(OC)cc1 + [CH2]O | 89.6 |
| C-O | [CH2]CCC(=O)NCc1ccc(OC)cc1 + [OH] (hydroxyl radical) | 96.6 |
| C-H | [CH2]Oc1ccc(CNC(=O)CCCO)cc1 + [H] (hydrogen atom) | 97.7 |
| C-H | COc1[c]cc(CNC(=O)CCCO)cc1 + [H] (hydrogen atom) | 112.7 |
| C-H | COc1c[c]c(CNC(=O)CCCO)cc1 + [H] (hydrogen atom) | 112.2 |
| C-H | COc1ccc([CH]NC(=O)CCCO)cc1 + [H] (hydrogen atom) | 84.0 |
| N-H | COc1ccc(C[N]C(=O)CCCO)cc1 + [H] (hydrogen atom) | 109.0 |
| C-H | COc1ccc(CNC(=O)[CH]CCO)cc1 + [H] (hydrogen atom) | 96.8 |
| C-H | COc1ccc(CNC(=O)C[CH]CO)cc1 + [H] (hydrogen atom) | 98.9 |
| C-H | COc1ccc(CNC(=O)CC[CH]O)cc1 + [H] (hydrogen atom) | 93.7 |
| O-H | COc1ccc(CNC(=O)CCC[O])cc1 + [H] (hydrogen atom) | 106.3 |

COc1csc(C(C)=O)n1

| bond | radicals formed | enthalpy of homolysis (kcal/mol) |
| --- | --- | --- |
| C-O | [CH3] (methyl radical) + CC(=O)c1nc([O])cs1 | 63.0 |
| C-O | C[O] (methoxy radical) + CC(=O)c1n[c]cs1 | 105.3 |
| C-C | COc1cs[c]n1 + C[C]=O (acetyl radical) | 99.3 |
| C-C | COc1csc([C]=O)n1 + [CH3] (methyl radical) | 88.3 |
| C-H | [CH2]Oc1csc(C(C)=O)n1 + [H] (hydrogen atom) | 98.4 |
| C-H | COc1[c]sc(C(C)=O)n1 + [H] (hydrogen atom) | 119.5 |
| C-H | [CH2]C(=O)c1nc(OC)cs1 + [H] (hydrogen atom) | 95.9 |